Proton affinities, computed (isolated molecules, 298.15 K, machine-learned potential, ±0.02 eV)

N#CCC1C=C1C1CC1:

ion formed	atom	proton affinity (eV)
[NH+]#CCC1C=C1C1CC1	N	8.429

N#CCC1C=C1c1ccccc1:

ion formed	atom	proton affinity (eV)
[NH+]#CCC1C=C1c1ccccc1	N	8.472

N#Cc1ccc(C2=CC2C2CCC2)cc1:

ion formed	atom	proton affinity (eV)
[NH+]#Cc1ccc(C2=CC2C2CCC2)cc1	N	8.545

N#Cc1ccc(C2=CC2CF)cc1:

ion formed	atom	proton affinity (eV)
[NH+]#Cc1ccc(C2=CC2CF)cc1	N	8.488

N#Cc1ccc(C2C=C2C2CO2)cc1:

ion formed	atom	proton affinity (eV)
[NH+]#Cc1ccc(C2C=C2C2CO2)cc1	N	8.713
N#Cc1ccc(C2C=C2C2C[OH+]2)cc1	O	8.078